Calculated deprotonation enthalpies (gas phase, 298.15 K, ±2 kJ/mol)

**CC(=O)C=C(O)c1ccc([N+](=O)[O-])cc1**

| ion formed | atom | deprotonation enthalpy (kJ/mol) |
| --- | --- | --- |
| CC(=O)C=C([O-])c1ccc([N+](=O)[O-])cc1 | O | 1387 |

**CC(=O)C=C(O)c1ccco1**

| ion formed | atom | deprotonation enthalpy (kJ/mol) |
| --- | --- | --- |
| CC(=O)C=C([O-])c1ccco1 | O | 1426 |

**CC(=O)CC(=O)C=C(O)Cl**

| ion formed | atom | deprotonation enthalpy (kJ/mol) |
| --- | --- | --- |
| CC(=O)CC(=O)C=C([O-])Cl | O | 1316 |
| [CH2-]C(=O)CC(=O)C=C(O)Cl | C | 1475 |

**CC(=O)CC(=O)C=CO**

| ion formed | atom | deprotonation enthalpy (kJ/mol) |
| --- | --- | --- |
| CC(=O)CC(=O)C=C[O-] | O | 1392 |
| CC(=O)[CH-]C(=O)C=CO | C | 1394 |
| [CH2-]C(=O)CC(=O)C=CO | C | 1523 |

**CC(=O)CC(O)=CC(=O)CC(F)F**

| ion formed | atom | deprotonation enthalpy (kJ/mol) |
| --- | --- | --- |
| CC(=O)[CH-]C(O)=CC(=O)CC(F)F | C | 1363 |
| CC(=O)CC([O-])=CC(=O)CC(F)F | O | 1367 |

**CC(=O)CC(O)=CC(=O)CS(C)=O**

| ion formed | atom | deprotonation enthalpy (kJ/mol) |
| --- | --- | --- |
| CC(=O)[CH-]C(O)=CC(=O)CS(C)=O | C | 1355 |
| CC(=O)CC([O-])=CC(=O)CS(C)=O | O | 1380 |
| CC(=O)CC(O)=CC(=O)[CH-]S(C)=O | C | 1401 |

**CC(=O)CCC(=O)C=C(O)C(=O)O**

| ion formed | atom | deprotonation enthalpy (kJ/mol) |
| --- | --- | --- |
| CC(=O)CCC(=O)C=C(O)C(=O)[O-] | O | 1353 |
| CC(=O)CCC(=O)C=C([O-])C(=O)O | O | 1361 |
| CC(=O)[CH-]CC(=O)C=C(O)C(=O)O | C | 1481 |

**CC(=O)CCC(=O)C=CO**

| ion formed | atom | deprotonation enthalpy (kJ/mol) |
| --- | --- | --- |
| CC(=O)CCC(=O)C=C[O-] | O | 1412 |
| CC(=O)C[CH-]C(=O)C=CO | C | 1452 |
| CC(=O)[CH-]CC(=O)C=CO | C | 1482 |
| [CH2-]C(=O)CCC(=O)C=CO | C | 1505 |

**CC(=O)NCC(=O)C=C(O)C1CO1**

| ion formed | atom | deprotonation enthalpy (kJ/mol) |
| --- | --- | --- |
| CC(=O)NCC(=O)C=C([O-])C1CO1 | O | 1382 |
| CC(=O)N[CH-]C(=O)C=C(O)C1CO1 | C | 1430 |
| CC(=O)[N-]CC(=O)C=C(O)C1CO1 | N | 1467 |

**CC(=O)NCC(=O)C=C(O)c1ccc(C)cc1**

| ion formed | atom | deprotonation enthalpy (kJ/mol) |
| --- | --- | --- |
| CC(=O)NCC(=O)C=C([O-])c1ccc(C)cc1 | O | 1391 |
| CC(=O)N[CH-]C(=O)C=C(O)c1ccc(C)cc1 | C | 1429 |
| CC(=O)[N-]CC(=O)C=C(O)c1ccc(C)cc1 | N | 1471 |

**CC(=O)NCC(=O)C=C(O)c1ccncc1**

| ion formed | atom | deprotonation enthalpy (kJ/mol) |
| --- | --- | --- |
| CC(=O)NCC(=O)C=C([O-])c1ccncc1 | O | 1366 |
| CC(=O)N[CH-]C(=O)C=C(O)c1ccncc1 | C | 1401 |
| CC(=O)[N-]CC(=O)C=C(O)c1ccncc1 | N | 1443 |
| [CH2-]C(=O)NCC(=O)C=C(O)c1ccncc1 | C | 1524 |

**CC(=O)OC(O)=CC(=O)CC1CCC1**

| ion formed | atom | deprotonation enthalpy (kJ/mol) |
| --- | --- | --- |
| CC(=O)OC([O-])=CC(=O)CC1CCC1 | O | 1371 |
| [CH2-]C(=O)OC(O)=CC(=O)CC1CCC1 | C | 1446 |